Distorted molecules: calculated positions (Å) and forces (meV/Å, ±9); atoms in the order of the SMILES, hydrogens last

## COC(=O)BCP(C)C

Energy above the relaxed shape: 1322 meV

21
positions, forces
C 2.610 -2.209 -0.993 -973 -1090 -1522
O 1.227 -2.105 -0.654 -457 -1383 -292
C 0.853 -1.139 0.114 2471 5551 1605
O 1.663 -0.136 0.420 -3008 -4011 -987
B -0.657 -1.029 0.611 -351 -406 -1834
C -1.833 -0.511 -0.332 4040 1510 -843
P -1.886 1.381 0.051 -502 -755 448
C -0.482 2.011 -0.937 -3803 3006 363
C -1.191 1.526 1.797 3807 1860 -2540
H 3.182 -2.149 -0.128 1076 -160 1494
H 2.690 -3.183 -1.533 104 931 583
H 2.864 -1.390 -1.615 324 617 -700
H -0.887 -1.470 1.672 -113 137 497
H -1.686 -0.541 -1.460 -63 -114 1456
H -2.706 -0.940 -0.049 -2819 -1009 667
H -0.694 1.898 -1.979 -115 41 -599
H -0.501 3.113 -0.655 203 -1137 -631
H 0.392 1.628 -0.678 3930 -1764 1051
H -1.751 1.054 2.498 -1600 -1822 1950
H -1.275 2.608 2.052 287 -600 -296
H -0.038 1.222 1.833 -2442 598 131

## CP(C)[C@H]1C=CCC[C@H]1OC(F)(F)F

Energy above the relaxed shape: 6343 meV

28
positions, forces
C 1.047 1.171 -2.902 -854 -6593 -416
P 0.519 1.426 -1.184 -2384 3295 -2170
C 1.972 1.584 -0.233 3205 -1662 -3853
C -0.306 -0.096 -0.974 3388 -2096 10048
C 0.576 -1.445 -0.693 1538 9860 -8999
C 0.488 -2.274 0.172 -5471 -2123 7652
C -0.687 -2.054 1.273 9585 -11239 490
C -1.708 -1.350 0.908 -7040 4839 -6091
C -1.294 0.055 0.304 4881 -3440 957
O -0.325 0.700 1.457 -3556 -1417 -2942
C -1.147 1.471 2.116 829 2029 3921
F -1.696 2.534 1.534 -86 -589 -886
F -2.239 0.883 2.808 2066 361 -1277
F -0.298 2.029 3.055 -1192 -433 167
H 1.599 1.825 -3.395 2635 3514 -1470
H 1.707 0.125 -3.038 -1289 2374 574
H 0.251 0.929 -3.687 283 466 1645
H 2.551 0.680 -0.527 218 250 480
H 2.605 2.393 -0.685 -873 -279 1003
H 1.839 1.510 0.768 -381 587 2914
H -0.892 -0.360 -1.649 -5030 -1561 -6675
H 1.452 -1.317 -1.359 -416 -862 231
H 1.222 -2.917 0.313 2809 -3295 985
H -0.830 -3.262 1.482 -743 2797 -279
H -0.116 -1.854 2.097 989 1356 2438
H -2.161 -1.936 0.012 125 1261 1115
H -2.459 -1.270 1.638 -1035 471 873
H -2.073 0.682 0.156 -2203 2128 -436